**Calculated conformers (gas phase, atoms numbered as in the SMILES, hydrogens last, from a machine-learned potential, ±0.4 kJ/mol)**

**O[C@@H](Cc1ccncc1)c1cccs1**

conformer  shape                                                                       relative energy (kJ/mol)
1          H15-O1-C2-C3 -172°; O1-C2-C3-C4 -175°; C2-C3-C4-C5 88°; O1-C2-C10-C11 137°  0.00
2          H15-O1-C2-C3 -170°; O1-C2-C3-C4 -175°; C2-C3-C4-C5 88°; O1-C2-C10-C11 -45°  3.30
3          H15-O1-C2-C3 -171°; O1-C2-C3-C4 67°; C2-C3-C4-C5 98°; O1-C2-C10-C11 -35°    3.43
4          H15-O1-C2-C3 -56°; O1-C2-C3-C4 59°; C2-C3-C4-C5 86°; O1-C2-C10-C11 -6°      3.64

**CN(C)C(=O)CC(=O)P(C)C**

conformer  shape                                                                     relative energy (kJ/mol)
1          C1-N2-C4-O5 -170°; N2-C4-C6-C7 -74°; C4-C6-C7-O8 130°; C6-C7-P9-C10 -51°  0.00
2          C1-N2-C4-O5 -177°; N2-C4-C6-C7 83°; C4-C6-C7-O8 -81°; C6-C7-P9-C10 -60°   3.56
3          C1-N2-C4-O5 -3°; N2-C4-C6-C7 81°; C4-C6-C7-O8 -85°; C6-C7-P9-C10 -58°     3.61
4          C1-N2-C4-O5 -5°; N2-C4-C6-C7 -83°; C4-C6-C7-O8 29°; C6-C7-P9-C10 165°     7.18

**O=C[C@@H]1CC[C@@H]1c1ccco1**

conformer  shape                                relative energy (kJ/mol)
1          O1-C2-C3-C4 -5°; C5-C6-C7-C8 -4°     0.00
2          O1-C2-C3-C4 -141°; C5-C6-C7-C8 134°  4.54
3          O1-C2-C3-C4 -22°; C5-C6-C7-C8 131°   4.72
4          O1-C2-C3-C4 -133°; C5-C6-C7-C8 146°  5.87
5          O1-C2-C3-C4 -131°; C5-C6-C7-C8 -7°   6.59

**O=C[C@@H]1CC[C@H]1c1ccco1**

conformer  shape                                relative energy (kJ/mol)
1          O1-C2-C3-C4 102°; C5-C6-C7-C8 -132°  0.00
2          O1-C2-C3-C4 0°; C5-C6-C7-C8 -3°      2.20

**O[C@@H](n1cnc(OC(F)(F)F)c1)[C@@]12CCCC[C@@H]1NCNC2**

conformer  shape                                                                                                                                                                                                                                                  relative energy (kJ/mol)
1          H23-O1-C2-N3 -121°; O1-C2-N3-C4 38°; N5-C6-O7-C8 -113°; C6-O7-C8-F9 54°; O1-C2-C13-C14 153°; C2 on C13 equatorial; C22 on C13 axial; N19 on C18 equatorial; C2 on C13 axial; C14 on C13 equatorial; C17 on C18 axial; hydrogen bond O1-H···N21 1.78 Å  0.00
2          H23-O1-C2-N3 62°; O1-C2-N3-C4 -141°; N5-C6-O7-C8 107°; C6-O7-C8-F9 65°; O1-C2-C13-C14 63°; C2 on C13 axial; C22 on C13 equatorial; N19 on C18 axial; C2 on C13 equatorial; C14 on C13 axial; C17 on C18 equatorial                                     3.17
3          H23-O1-C2-N3 64°; O1-C2-N3-C4 35°; N5-C6-O7-C8 95°; C6-O7-C8-F9 -178°; O1-C2-C13-C14 63°; C2 on C13 axial; C22 on C13 equatorial; N19 on C18 axial; C2 on C13 equatorial; C14 on C13 axial; C17 on C18 equatorial                                      3.19
4          H23-O1-C2-N3 -100°; O1-C2-N3-C4 40°; N5-C6-O7-C8 -2°; C6-O7-C8-F9 -179°; O1-C2-C13-C14 -175°; hydrogen bond O1-H···N19 1.83 Å                                                                                                                          5.81
5          H23-O1-C2-N3 59°; O1-C2-N3-C4 -134°; N5-C6-O7-C8 102°; C6-O7-C8-F9 65°; O1-C2-C13-C14 -59°; C2 on C13 axial; C22 on C13 equatorial; N19 on C18 axial; C2 on C13 equatorial; C14 on C13 axial; C17 on C18 equatorial                                    8.25

**O[C@@H](n1cnc(OC(F)(F)F)c1)[C@@]12CCCC[C@H]1NCNC2**

conformer  shape                                                                                                                                                                                                                                                        relative energy (kJ/mol)
1          H23-O1-C2-N3 -118°; O1-C2-N3-C4 34°; N5-C6-O7-C8 107°; C6-O7-C8-F9 65°; O1-C2-C13-C14 -160°; C2 on C13 axial; C22 on C13 equatorial; N19 on C18 equatorial; C2 on C13 axial; C14 on C13 equatorial; C17 on C18 equatorial; hydrogen bond O1-H···N19 1.73 Å   0.00
2          H23-O1-C2-N3 -112°; O1-C2-N3-C4 -143°; N5-C6-O7-C8 8°; C6-O7-C8-F9 -64°; O1-C2-C13-C14 -165°; C2 on C13 axial; C22 on C13 equatorial; N19 on C18 equatorial; C2 on C13 axial; C14 on C13 equatorial; C17 on C18 equatorial; hydrogen bond O1-H···N19 1.75 Å  4.54
3          H23-O1-C2-N3 68°; O1-C2-N3-C4 41°; N5-C6-O7-C8 105°; C6-O7-C8-F9 -176°; O1-C2-C13-C14 -52°; C2 on C13 axial; C22 on C13 equatorial; N19 on C18 equatorial; C2 on C13 axial; C14 on C13 equatorial; C17 on C18 equatorial                                     8.08
4          H23-O1-C2-N3 68°; O1-C2-N3-C4 40°; N5-C6-O7-C8 -169°; C6-O7-C8-F9 179°; O1-C2-C13-C14 -53°; C2 on C13 axial; C22 on C13 equatorial; N19 on C18 equatorial; C2 on C13 axial; C14 on C13 equatorial; C17 on C18 equatorial                                     10.23
5          H23-O1-C2-N3 67°; O1-C2-N3-C4 41°; N5-C6-O7-C8 1°; C6-O7-C8-F9 180°; O1-C2-C13-C14 -52°; C2 on C13 axial; C22 on C13 equatorial; N19 on C18 equatorial; C2 on C13 axial; C14 on C13 equatorial; C17 on C18 equatorial                                        12.98